# Calculated vibrations (gas phase, harmonic)

## CC(=O)N[C@H]1S[C@@H]([Si](C)(C)C)[C@H](NO)C[C@H]1C(N)=O, C11H23N3O3SSi

Vibrational wavenumbers, cm⁻¹: 28, 34, 38, 49, 54, 66, 86, 102, 109, 124, 135, 152, 164, 165, 175, 186, 192, 213, 222, 236, 246, 272, 303, 310, 318, 341, 356, 369, 386, 432, 470, 492, 513, 528, 571, 617, 624, 635, 668, 681, 689, 693, 701, 710, 736, 754, 759, 784, 810, 846, 864, 868, 876, 907, 922, 965, 984, 1012, 1041, 1051, 1061, 1096, 1116, 1127, 1139, 1151, 1175, 1201, 1252, 1262, 1277, 1281, 1284, 1287, 1297, 1323, 1327, 1356, 1362, 1372, 1405, 1407, 1414, 1456, 1458, 1463, 1468, 1471, 1481, 1482, 1483, 1494, 1513, 1538, 1634, 1741, 1743, 2986, 3015, 3025, 3026, 3027, 3028, 3059, 3067, 3076, 3089, 3103, 3107, 3108, 3117, 3119, 3132, 3144, 3149, 3442, 3587, 3600, 3735, 3832
Zero-point energy: 218.2 kcal/mol
Entropy at 298.15 K (vibrations below 60 cm^-1 counted as 60): 682.0 J/(mol K)
Rotational constants (GHz): 0.421, 0.224, 0.176

## C=C(C)/C=C/c1ccccc1, C11H12

Vibrational wavenumbers, cm⁻¹: 18, 82, 106, 157, 219, 238, 271, 326, 408, 456, 460, 499, 539, 622, 628, 696, 708, 769, 848, 850, 871, 873, 905, 928, 986, 987, 1001, 1004, 1017, 1044, 1050, 1068, 1101, 1173, 1201, 1233, 1289, 1325, 1344, 1352, 1367, 1415, 1449, 1483, 1491, 1506, 1533, 1624, 1648, 1660, 1686, 3035, 3098, 3133, 3146, 3154, 3162, 3172, 3182, 3191, 3200, 3209, 3237
Zero-point energy: 122.1 kcal/mol
Entropy at 298.15 K (vibrations below 60 cm^-1 counted as 60): 416.6 J/(mol K)
Rotational constants (GHz): 3.394, 0.492, 0.431

## CC(=O)Nc1cccc(CCF)c1, C10H12FNO

Vibrational wavenumbers, cm⁻¹: 26, 36, 44, 74, 96, 104, 156, 253, 274, 298, 335, 343, 405, 458, 524, 541, 570, 609, 641, 681, 711, 780, 796, 805, 897, 928, 956, 973, 984, 1014, 1027, 1058, 1059, 1068, 1084, 1123, 1187, 1188, 1233, 1265, 1278, 1308, 1320, 1340, 1354, 1403, 1426, 1469, 1482, 1498, 1501, 1517, 1526, 1576, 1646, 1657, 1763, 3052, 3054, 3062, 3100, 3125, 3126, 3167, 3169, 3181, 3202, 3237, 3637
Zero-point energy: 128.3 kcal/mol
Entropy at 298.15 K (vibrations below 60 cm^-1 counted as 60): 479.1 J/(mol K)
Rotational constants (GHz): 1.171, 0.433, 0.326

## Fc1oncc1/C(=C\c1cncs1)CCC[C@H]1CCCCCNC1, C18H24FN3OS

Vibrational wavenumbers, cm⁻¹: 10, 12, 21, 25, 38, 69, 77, 86, 109, 132, 138, 150, 179, 212, 219, 239, 258, 284, 290, 302, 322, 336, 347, 373, 396, 431, 453, 466, 487, 496, 534, 596, 610, 621, 638, 645, 660, 692, 698, 721, 733, 759, 767, 782, 800, 809, 838, 854, 863, 876, 886, 888, 904, 906, 912, 935, 940, 962, 990, 996, 1019, 1032, 1055, 1077, 1088, 1118, 1127, 1147, 1150, 1163, 1178, 1186, 1198, 1204, 1211, 1232, 1248, 1250, 1272, 1274, 1286, 1299, 1300, 1322, 1324, 1328, 1333, 1348, 1357, 1364, 1375, 1378, 1396, 1399, 1403, 1414, 1420, 1426, 1427, 1452, 1479, 1481, 1483, 1487, 1490, 1498, 1501, 1502, 1509, 1513, 1533, 1537, 1672, 1721, 2917, 2992, 3003, 3009, 3016, 3019, 3020, 3034, 3040, 3043, 3046, 3056, 3056, 3063, 3064, 3071, 3073, 3092, 3106, 3148, 3218, 3228, 3242, 3564
Zero-point energy: 252.9 kcal/mol
Entropy at 298.15 K (vibrations below 60 cm^-1 counted as 60): 659.3 J/(mol K)
Rotational constants (GHz): 0.355, 0.105, 0.098